**Geometry and vibrations, calculated (isolated molecules, Å, at the energy minimum)**

**N#Cc1ccc(COC(=O)COC(F)(F)F)cc1, C11H8F3NO3**

26
N#Cc1ccc(COC(=O)COC(F)(F)F)cc1
N 4.98 -2.58 -0.63
C 3.85 -2.31 -0.60
C 2.46 -1.98 -0.57
C 1.73 -2.16 0.62
C 0.38 -1.85 0.64
C -0.25 -1.36 -0.50
C -1.71 -1.00 -0.44
O -1.90 0.28 0.21
C -1.72 1.34 -0.57
O -1.50 1.31 -1.76
C -1.88 2.65 0.16
O -1.81 2.54 1.58
C -0.57 2.65 2.09
F -0.06 3.87 1.92
F -0.63 2.39 3.38
F 0.29 1.80 1.52
C 0.48 -1.18 -1.67
C 1.83 -1.49 -1.71
H 2.23 -2.54 1.49
H -0.18 -1.98 1.55
H -2.26 -1.70 0.18
H -2.15 -0.96 -1.44
H -2.87 3.04 -0.06
H -1.14 3.35 -0.22
H -0.01 -0.78 -2.55
H 2.40 -1.35 -2.62

Vibrational wavenumbers, cm⁻¹: 11, 19, 36, 49, 57, 77, 105, 140, 182, 202, 247, 270, 323, 359, 399, 407, 419, 445, 502, 519, 548, 560, 593, 623, 639, 655, 682, 700, 710, 764, 832, 853, 857, 872, 877, 979, 993, 1006, 1028, 1043, 1052, 1124, 1132, 1197, 1200, 1219, 1229, 1245, 1281, 1308, 1323, 1328, 1344, 1356, 1401, 1414, 1446, 1490, 1500, 1549, 1616, 1663, 1798, 2282, 3094, 3095, 3152, 3158, 3187, 3201, 3212, 3215
Zero-point energy: 474.8 kJ/mol
Entropy at 298.15 K (vibrations below 60 cm^-1 counted as 60): 541.6 J/(mol K)
Rotational constants (GHz): 0.656, 0.238, 0.202

**NC(=O)CC(=O)OCC(=O)O, C5H7NO5**

18
NC(=O)CC(=O)OCC(=O)O
N 0.78 -2.01 2.19
C 1.76 -1.12 1.92
O 2.78 -1.02 2.57
C 1.57 -0.26 0.68
C 0.17 0.10 0.27
O -0.82 -0.57 0.43
O 0.15 1.29 -0.34
C -1.10 1.64 -0.91
C -1.38 0.80 -2.14
O -0.62 0.01 -2.62
O -2.59 1.10 -2.63
H 0.88 -2.56 3.03
H -0.09 -1.96 1.70
H 2.17 0.64 0.80
H 2.00 -0.81 -0.17
H -1.04 2.68 -1.19
H -1.92 1.50 -0.20
H -2.71 0.55 -3.42

Vibrational wavenumbers, cm⁻¹: 27, 39, 48, 84, 104, 202, 293, 308, 348, 386, 410, 490, 503, 506, 585, 612, 641, 661, 712, 766, 884, 896, 922, 969, 1056, 1093, 1134, 1168, 1207, 1233, 1301, 1330, 1380, 1390, 1441, 1449, 1472, 1624, 1769, 1791, 1846, 3058, 3097, 3156, 3158, 3568, 3718, 3776
Zero-point energy: 350.6 kJ/mol
Entropy at 298.15 K (vibrations below 60 cm^-1 counted as 60): 440.7 J/(mol K)
Rotational constants (GHz): 3.267, 0.492, 0.474

**NC(=O)CC(=O)OCC1CC1, C7H11NO3**

22
NC(=O)CC(=O)OCC1CC1
N 2.17 2.61 1.39
C 0.95 3.14 1.18
O 0.69 4.32 1.30
C -0.17 2.16 0.85
C 0.20 0.92 0.08
O 1.23 0.30 0.20
O -0.79 0.58 -0.75
C -0.61 -0.65 -1.50
C -1.27 -1.80 -0.81
C -0.73 -3.18 -1.06
C -0.52 -2.52 0.28
H 2.93 3.25 1.57
H 2.35 1.65 1.14
H -0.95 2.70 0.34
H -0.58 1.81 1.81
H -1.08 -0.45 -2.46
H 0.45 -0.83 -1.64
H -2.34 -1.71 -0.69
H -1.44 -3.99 -1.13
H 0.13 -3.26 -1.71
H -1.09 -2.90 1.11
H 0.47 -2.17 0.52

Vibrational wavenumbers, cm⁻¹: 24, 38, 65, 76, 91, 210, 247, 293, 352, 365, 395, 417, 504, 516, 593, 621, 714, 751, 784, 818, 851, 889, 908, 945, 955, 972, 1026, 1043, 1060, 1087, 1133, 1139, 1196, 1206, 1220, 1228, 1247, 1318, 1359, 1384, 1399, 1445, 1453, 1478, 1500, 1522, 1620, 1764, 1775, 3057, 3083, 3141, 3149, 3156, 3161, 3176, 3237, 3252, 3559, 3715
Zero-point energy: 476.6 kJ/mol
Entropy at 298.15 K (vibrations below 60 cm^-1 counted as 60): 445.5 J/(mol K)
Rotational constants (GHz): 3.313, 0.474, 0.445

**NC(=O)CC(=O)OCCCl, C5H8ClNO3**

18
NC(=O)CC(=O)OCCCl
N -2.09 2.04 -0.55
C -1.56 2.08 0.69
O -1.53 3.07 1.39
C -1.04 0.76 1.24
C -0.42 -0.20 0.26
O -0.80 -0.40 -0.87
O 0.60 -0.87 0.82
C 1.22 -1.87 -0.00
C 2.23 -1.24 -0.92
Cl 3.08 -2.53 -1.81
H -2.40 2.91 -0.94
H -1.95 1.24 -1.13
H -1.89 0.24 1.69
H -0.34 0.98 2.04
H 1.70 -2.55 0.70
H 0.46 -2.40 -0.57
H 1.75 -0.60 -1.65
H 2.97 -0.68 -0.36

Vibrational wavenumbers, cm⁻¹: 23, 43, 65, 86, 103, 211, 240, 307, 333, 386, 423, 458, 514, 586, 628, 707, 748, 793, 808, 890, 926, 970, 1035, 1075, 1093, 1131, 1197, 1231, 1250, 1293, 1333, 1370, 1384, 1422, 1453, 1498, 1504, 1623, 1769, 1781, 3058, 3098, 3107, 3159, 3160, 3180, 3566, 3715
Zero-point energy: 363.2 kJ/mol
Entropy at 298.15 K (vibrations below 60 cm^-1 counted as 60): 439.3 J/(mol K)
Rotational constants (GHz): 3.251, 0.397, 0.384